Geometry and vibrations (computed, isolated molecules, Å, at the energy minimum)

O=C[C@H]1C[C@H](C(F)F)CCCS1, C8H12F2OS

Frequencies (harmonic, cm-1): 60, 80, 90, 108, 140, 204, 237, 246, 256, 307, 328, 367, 420, 482, 493, 552, 655, 687, 710, 732, 771, 855, 899, 912, 944, 948, 985, 1009, 1069, 1090, 1111, 1118, 1151, 1175, 1178, 1215, 1228, 1265, 1306, 1314, 1327, 1335, 1364, 1385, 1394, 1398, 1409, 1424, 1436, 1473, 1478, 1492, 1504, 1765, 2955, 3028, 3032, 3040, 3055, 3059, 3065, 3082, 3091, 3097, 3106, 3113
Zero-point energy: 512 kJ/mol
Entropy at 298.15 K (vibrations below 60 cm^-1 counted as 60): 452.4 J/(mol K)
Rotational constants (GHz): 1.188, 0.579, 0.494

24
O=C[C@H]1C[C@H](C(F)F)CCCS1 C8H12F2OS
O 1.674 -1.669 1.534
C 0.989 -2.303 0.768
C -0.353 -1.844 0.254
C -0.894 -0.609 0.963
C -0.210 0.723 0.634
C -0.612 1.726 1.689
F 0.031 2.909 1.493
F -1.948 1.991 1.617
C -0.553 1.241 -0.770
C 0.501 0.920 -1.826
C 1.040 -0.506 -1.774
S -0.223 -1.788 -1.560
H 1.329 -3.270 0.360
H -1.043 -2.679 0.406
H -0.803 -0.803 2.035
H -1.956 -0.515 0.738
H 0.870 0.613 0.752
H -0.394 1.394 2.704
H -1.510 0.818 -1.074
H -0.686 2.322 -0.740
H 0.075 1.110 -2.812
H 1.352 1.596 -1.713
H 1.550 -0.757 -2.703
H 1.773 -0.621 -0.974

O=C[C@H]1C[C@@H](C(F)F)CCCS1, C8H12F2OS

Frequencies (harmonic, cm-1): 56, 75, 89, 111, 129, 196, 211, 258, 261, 302, 337, 400, 409, 452, 498, 533, 590, 639, 700, 726, 757, 860, 880, 923, 962, 974, 1017, 1063, 1080, 1084, 1118, 1125, 1143, 1164, 1175, 1200, 1237, 1253, 1292, 1308, 1318, 1338, 1344, 1387, 1391, 1399, 1410, 1415, 1445, 1471, 1484, 1492, 1504, 1776, 2953, 3007, 3026, 3032, 3048, 3052, 3054, 3080, 3083, 3098, 3101, 3112
Zero-point energy: 511 kJ/mol
Entropy at 298.15 K (vibrations below 60 cm^-1 counted as 60): 456.0 J/(mol K)
Rotational constants (GHz): 1.037, 0.596, 0.404

24
O=C[C@H]1C[C@@H](C(F)F)CCCS1 C8H12F2OS
O 1.961 3.116 -0.791
C 0.797 3.017 -0.496
C 0.078 1.694 -0.335
C 0.979 0.515 -0.651
C 0.305 -0.856 -0.545
C 1.186 -1.887 -1.214
F 0.570 -3.101 -1.214
F 1.397 -1.566 -2.519
C 0.033 -1.281 0.907
C -1.377 -0.982 1.410
C -1.891 0.424 1.109
S -0.667 1.739 1.326
H 0.171 3.908 -0.320
H -0.769 1.724 -1.032
H 1.847 0.546 0.012
H 1.353 0.662 -1.665
H -0.626 -0.860 -1.122
H 2.160 -2.006 -0.737
H 0.757 -0.785 1.554
H 0.195 -2.354 1.011
H -1.395 -1.146 2.488
H -2.080 -1.694 0.971
H -2.260 0.502 0.086
H -2.724 0.671 1.766

O=C[C@H]1C[C@](/C=N/O)(NO)C[C@H](Sc2ncc([N+](=O)[O-])cn2)O1, C11H13N5O6S

Frequencies (harmonic, cm-1): 17, 32, 40, 46, 55, 66, 74, 94, 95, 120, 135, 147, 167, 198, 208, 238, 266, 297, 306, 322, 332, 352, 376, 377, 385, 407, 414, 469, 471, 479, 509, 529, 550, 559, 585, 627, 645, 687, 748, 772, 782, 791, 810, 862, 870, 890, 897, 944, 963, 972, 987, 998, 1001, 1015, 1040, 1047, 1070, 1126, 1126, 1155, 1164, 1177, 1209, 1216, 1236, 1261, 1263, 1270, 1293, 1299, 1324, 1352, 1361, 1368, 1379, 1393, 1404, 1407, 1410, 1434, 1438, 1466, 1483, 1501, 1565, 1618, 1630, 1696, 1786, 2961, 2994, 3060, 3064, 3115, 3128, 3133, 3137, 3212, 3212, 3463, 3828, 3841
Zero-point energy: 688 kJ/mol
Entropy at 298.15 K (vibrations below 60 cm^-1 counted as 60): 654.6 J/(mol K)
Rotational constants (GHz): 0.490, 0.101, 0.095

36
O=C[C@H]1C[C@](/C=N/O)(NO)C[C@H](Sc2ncc([N+](=O)[O-])cn2)O1 C11H13N5O6S
O 3.883 -1.349 1.562
C 2.679 -1.369 1.513
C 1.887 -0.607 0.477
C 2.488 -0.730 -0.910
C 1.619 -0.000 -1.936
C 2.159 -0.254 -3.318
N 1.448 -0.858 -4.183
O 2.136 -0.970 -5.397
N 1.626 1.443 -1.638
O 2.952 1.954 -1.835
C 0.172 -0.461 -1.784
C -0.320 -0.461 -0.338
S -0.700 1.234 0.251
C -1.946 0.889 1.433
N -2.352 1.992 2.083
C -3.292 1.822 3.001
C -3.815 0.562 3.261
N -4.840 0.378 4.275
O -5.191 1.366 4.903
O -5.280 -0.752 4.430
C -3.342 -0.515 2.533
N -2.398 -0.355 1.610
O 0.569 -1.129 0.523
H 2.071 -1.940 2.235
H 1.869 0.446 0.786
H 3.501 -0.333 -0.911
H 2.538 -1.786 -1.185
H 3.157 0.103 -3.556
H 1.509 -1.441 -5.951
H 1.083 1.905 -2.362
H 3.141 2.386 -0.999
H 0.107 -1.486 -2.147
H -0.493 0.139 -2.406
H -1.258 -1.002 -0.263
H -3.641 2.690 3.543
H -3.729 -1.511 2.699

O=C[C@H]1C[C@](CCO)(C[C@@]23CCC[C@@H]2CCC3)C[C@H]1NO, C17H29NO3

Frequencies (harmonic, cm-1): 28, 47, 60, 66, 80, 93, 106, 139, 150, 176, 184, 188, 218, 228, 246, 278, 288, 317, 324, 335, 353, 369, 379, 406, 426, 439, 475, 521, 552, 567, 586, 612, 646, 671, 737, 752, 772, 827, 834, 838, 850, 854, 858, 864, 875, 894, 904, 924, 932, 934, 948, 960, 975, 979, 998, 1013, 1026, 1036, 1045, 1051, 1054, 1066, 1080, 1093, 1107, 1119, 1123, 1135, 1151, 1174, 1179, 1197, 1207, 1217, 1222, 1246, 1252, 1260, 1262, 1269, 1280, 1288, 1302, 1313, 1317, 1321, 1326, 1336, 1338, 1347, 1351, 1358, 1364, 1369, 1376, 1380, 1387, 1399, 1415, 1420, 1427, 1469, 1482, 1491, 1493, 1494, 1495, 1498, 1501, 1507, 1513, 1521, 1525, 1525, 1767, 2929, 2998, 2999, 3006, 3018, 3023, 3030, 3034, 3037, 3038, 3040, 3041, 3049, 3061, 3069, 3075, 3087, 3088, 3090, 3092, 3094, 3101, 3110, 3115, 3130, 3139, 3491, 3519, 3806
Zero-point energy: 1182 kJ/mol
Entropy at 298.15 K (vibrations below 60 cm^-1 counted as 60): 609.6 J/(mol K)
Rotational constants (GHz): 0.529, 0.200, 0.166

50
O=C[C@H]1C[C@](CCO)(C[C@@]23CCC[C@@H]2CCC3)C[C@H]1NO C17H29NO3
O -1.042 -2.377 -4.202
C -1.132 -2.236 -3.004
C -0.922 -0.949 -2.265
C 0.179 -1.035 -1.197
C 0.426 0.437 -0.780
C 1.923 0.716 -0.517
C 2.872 0.837 -1.707
O 2.999 -0.324 -2.503
C -0.407 0.829 0.474
C -0.572 -0.114 1.685
C 0.730 -0.723 2.227
C 1.400 0.414 2.993
C 0.228 1.134 3.689
C -1.039 0.737 2.906
C -2.019 -0.171 3.645
C -2.785 -0.838 2.510
C -1.695 -1.167 1.478
C -0.113 1.274 -1.986
C -0.540 0.290 -3.076
N 0.591 -0.050 -3.946
O 0.886 1.115 -4.734
H -1.388 -3.100 -2.364
H -1.871 -0.734 -1.758
H 1.083 -1.460 -1.632
H -0.104 -1.665 -0.358
H 2.002 1.665 0.023
H 2.324 -0.052 0.145
H 2.593 1.697 -2.325
H 3.866 1.048 -1.313
H 2.183 -0.400 -3.030
H -1.429 1.052 0.152
H -0.007 1.786 0.825
H 1.359 -1.175 1.463
H 0.465 -1.519 2.928
H 1.899 1.090 2.298
H 2.153 0.061 3.695
H 0.138 0.809 4.726
H 0.377 2.213 3.708
H -1.585 1.617 2.554
H -2.656 0.373 4.342
H -1.467 -0.921 4.219
H -3.352 -1.716 2.820
H -3.494 -0.124 2.086
H -2.096 -1.150 0.465
H -1.306 -2.173 1.650
H 0.607 1.986 -2.380
H -0.984 1.853 -1.678
H -1.370 0.672 -3.675
H 0.253 -0.729 -4.620
H 1.840 1.196 -4.657

O=C[C@H]1C[C@](CCO)(C[C@@]23CCC[C@@H]2CCC3)C[C@@H]1NO, C17H29NO3

Frequencies (harmonic, cm-1): 34, 46, 50, 71, 89, 98, 111, 114, 149, 161, 192, 204, 213, 218, 223, 241, 247, 259, 286, 329, 361, 366, 373, 398, 410, 421, 438, 516, 533, 558, 589, 612, 621, 657, 680, 690, 744, 783, 791, 814, 843, 857, 861, 862, 877, 891, 903, 913, 926, 940, 953, 961, 983, 1001, 1004, 1009, 1014, 1033, 1036, 1049, 1052, 1074, 1076, 1079, 1096, 1104, 1135, 1139, 1153, 1168, 1176, 1177, 1198, 1204, 1214, 1241, 1243, 1251, 1271, 1275, 1277, 1285, 1296, 1300, 1304, 1316, 1319, 1326, 1337, 1341, 1345, 1348, 1352, 1368, 1369, 1374, 1375, 1384, 1398, 1409, 1423, 1457, 1479, 1480, 1484, 1485, 1488, 1493, 1497, 1500, 1504, 1509, 1522, 1526, 1774, 2945, 2996, 3010, 3020, 3024, 3025, 3039, 3040, 3041, 3042, 3044, 3046, 3046, 3053, 3061, 3066, 3080, 3083, 3084, 3085, 3088, 3091, 3100, 3105, 3131, 3137, 3465, 3839, 3856
Zero-point energy: 1178 kJ/mol
Entropy at 298.15 K (vibrations below 60 cm^-1 counted as 60): 617.4 J/(mol K)
Rotational constants (GHz): 0.477, 0.219, 0.173

50
O=C[C@H]1C[C@](CCO)(C[C@@]23CCC[C@@H]2CCC3)C[C@@H]1NO C17H29NO3
O -2.735 -4.096 -0.280
C -2.739 -3.023 0.274
C -2.384 -1.707 -0.377
C -1.322 -0.912 0.404
C 0.004 -1.200 -0.326
C 0.537 -2.618 -0.026
C 0.816 -2.971 1.423
O -0.418 -3.245 2.085
C 1.158 -0.202 -0.087
C 0.885 1.288 0.156
C 0.224 1.540 1.546
C 1.140 2.496 2.322
C 2.521 2.200 1.748
C 2.246 2.059 0.253
C 2.015 3.413 -0.460
C 0.518 3.477 -0.781
C 0.148 2.011 -0.979
C -0.460 -1.190 -1.793
C -1.847 -1.851 -1.807
N -2.789 -1.314 -2.786
O -2.840 0.121 -2.614
H -3.048 -2.940 1.330
H -3.323 -1.145 -0.387
H -1.553 0.147 0.307
H -1.304 -1.163 1.463
H 1.473 -2.730 -0.582
H -0.145 -3.376 -0.418
H 1.455 -3.857 1.451
H 1.345 -2.162 1.935
H -0.223 -3.626 2.942
H 1.819 -0.286 -0.958
H 1.753 -0.545 0.765
H 0.148 0.596 2.088
H -0.789 1.932 1.450
H 0.872 3.534 2.120
H 1.080 2.349 3.400
H 3.262 2.968 1.970
H 2.893 1.254 2.150
H 3.042 1.504 -0.246
H 2.587 3.442 -1.388
H 2.350 4.254 0.150
H -0.040 3.891 0.060
H 0.298 4.092 -1.653
H 0.548 1.673 -1.941
H -0.926 1.828 -0.991
H 0.251 -1.700 -2.446
H -0.565 -0.164 -2.140
H -1.784 -2.913 -2.052
H -2.368 -1.419 -3.705
H -3.785 0.283 -2.572

O=C[C@H]1C[C@@](CCO)(C[C@@]23CCC[C@H]2CCC3)C[C@H]1NO, C17H29NO3

Frequencies (harmonic, cm-1): 35, 40, 69, 84, 102, 114, 126, 148, 154, 180, 184, 189, 198, 222, 248, 254, 262, 270, 293, 306, 343, 370, 392, 410, 414, 450, 486, 492, 510, 544, 577, 603, 644, 678, 684, 700, 750, 772, 779, 796, 807, 855, 864, 866, 876, 883, 898, 906, 918, 924, 957, 970, 978, 981, 986, 1003, 1013, 1016, 1025, 1047, 1064, 1083, 1088, 1101, 1105, 1110, 1119, 1134, 1153, 1157, 1161, 1183, 1208, 1211, 1224, 1235, 1250, 1258, 1263, 1270, 1280, 1286, 1295, 1299, 1302, 1308, 1318, 1326, 1329, 1335, 1341, 1358, 1367, 1375, 1379, 1391, 1393, 1401, 1409, 1420, 1421, 1425, 1475, 1481, 1484, 1492, 1495, 1497, 1506, 1508, 1511, 1521, 1522, 1526, 1763, 2950, 2969, 3003, 3019, 3027, 3038, 3042, 3052, 3054, 3058, 3062, 3063, 3064, 3066, 3071, 3073, 3083, 3090, 3094, 3100, 3107, 3110, 3111, 3118, 3123, 3130, 3496, 3772, 3843
Zero-point energy: 1180 kJ/mol
Entropy at 298.15 K (vibrations below 60 cm^-1 counted as 60): 607.0 J/(mol K)
Rotational constants (GHz): 0.449, 0.230, 0.196

50
O=C[C@H]1C[C@@](CCO)(C[C@@]23CCC[C@H]2CCC3)C[C@H]1NO C17H29NO3
O 1.453 3.997 -0.835
C 0.629 3.722 -1.680
C -0.049 2.382 -1.807
C 0.603 1.244 -1.030
C -0.515 0.217 -0.732
C -0.608 -0.862 -1.824
C -0.595 -0.417 -3.277
O -1.681 0.428 -3.650
C -0.371 -0.445 0.660
C 0.653 -1.578 0.906
C 2.061 -1.270 0.392
C 2.649 -0.296 1.453
C 1.798 -0.481 2.745
C 0.970 -1.708 2.407
C -0.336 -2.158 3.034
C -0.874 -3.151 1.962
C -0.007 -2.944 0.682
C -1.799 1.091 -0.676
C -1.496 2.476 -1.271
N -1.596 3.591 -0.324
O -0.892 3.242 0.881
H 0.315 4.483 -2.413
H -0.111 2.153 -2.872
H 1.440 0.815 -1.582
H 0.997 1.641 -0.097
H 0.237 -1.547 -1.714
H -1.510 -1.459 -1.647
H -0.574 -1.302 -3.919
H 0.307 0.152 -3.495
H -2.482 -0.099 -3.636
H -1.356 -0.845 0.916
H -0.201 0.377 1.359
H 2.110 -0.858 -0.613
H 2.633 -2.201 0.387
H 2.603 0.734 1.104
H 3.699 -0.518 1.636
H 2.420 -0.625 3.627
H 1.171 0.391 2.931
H 1.654 -2.566 2.466
H -0.205 -2.633 4.005
H -1.017 -1.317 3.168
H -1.927 -2.966 1.756
H -0.800 -4.181 2.309
H -0.608 -3.016 -0.222
H 0.767 -3.712 0.624
H -2.097 1.225 0.364
H -2.624 0.610 -1.198
H -2.185 2.732 -2.076
H -2.557 3.666 -0.009
H -0.099 3.786 0.824